## Enthalpies of isomers (calculated, isolated molecules, 298.15 K, ±0.3 kcal/mol)

### C14H23N3O6

isomer                                                 relative enthalpy (kcal/mol)
COC(=O)COC(=O)C(=O)[C@@]12CNC[C@H]1[C@@](O)(CCN)CNC2   8.8
COC(=O)COC(=O)C(=O)[C@@]12CNC[C@@H]1[C@](O)(CCN)CNC2   4.0
COC(=O)COC(=O)C(=O)[C@@]12CNC[C@H]1[C@](O)(CCN)CNC2    3.5
COC(=O)COC(=O)C(=O)[C@@]12CNC[C@@H]1[C@@](O)(CCN)CNC2  0.0

### C11H9F3O2

isomer                          relative enthalpy (kcal/mol)
CC(=O)O/C=C/c1cccc(C(F)(F)F)c1  0.5
CC(=O)O/C=C\c1cccc(C(F)(F)F)c1  0.0